Geometry, calculated (isolated molecules, Å, at the energy minimum)

CC[C@H]1[C@@H](C)CCCO[C@@H]1S(=O)(=O)c1ccco1, C13H20O4S

38
C13H20O4S
C 0.0520 0.1376 -3.9314
H 1.4277 2.2280 -1.2581
H -0.9598 -2.1854 2.8604
C -0.1593 -0.3515 -0.1265
H -0.3709 2.6240 2.0792
O -2.0439 -1.7344 -1.3940
H 0.2257 -1.3615 0.0205
C -2.0256 -0.7826 1.5770
C 0.0869 0.5371 2.2375
H -2.5071 -0.2850 2.4218
H -0.4267 1.0824 -4.1153
O 0.9294 0.4203 -0.5434
C -0.1978 -0.6844 -2.8817
H -2.7803 -0.8540 0.7946
H -0.4963 0.4784 3.1619
C 1.3323 -1.6822 -4.0455
H 2.0083 -2.4944 -4.2369
H -1.1300 -2.7288 1.1849
S -1.3012 -0.5182 -1.5399
H 2.3876 1.8960 1.0005
C 1.3905 2.3258 0.8899
H 1.5107 -0.1897 -5.6152
C -0.9027 0.1574 1.1074
C -1.6203 -2.1904 1.9950
H 1.8636 -0.1019 3.2768
O 0.5707 -1.8009 -2.9291
H 0.9835 -1.4312 2.5357
H -1.4098 1.0784 0.8090
H -2.5081 -2.7604 2.2650
C 0.8267 1.8458 -0.4343
C 1.0569 -0.5259 -4.7005
O -1.9719 0.7340 -1.7483
C 0.5271 2.0004 2.1060
H -0.2013 2.1730 -0.5940
H 1.9489 -0.3529 1.5355
C 1.2877 -0.3959 2.3984
H 1.5215 3.4089 0.8297
H 1.0754 2.2842 3.0077

Rotational constants (GHz): 0.618, 0.308, 0.258

CC[C@@H]1[C@@H](C)CCCO[C@H]1S(=O)(=O)c1ccco1, C13H20O4S

38
C13H20O4S
C -2.0020 2.1960 -0.7402
H 3.1204 -0.3449 0.4834
C -0.9466 -2.8487 -1.1456
C 0.9783 1.4786 1.0756
C -3.7194 2.8985 0.3766
O -3.1581 1.7869 -0.1617
C -2.9497 3.9923 0.1445
H 1.4031 0.4512 2.8748
H -4.6568 2.7499 0.8795
H 0.7422 2.4369 1.5361
C 1.9259 0.6835 1.9445
H 2.5257 -3.2513 1.3597
H -0.8101 -3.2538 -0.1420
H 3.0199 -1.1442 2.0360
H -1.3501 -0.6393 0.1215
O -1.8482 0.2021 -2.3899
C 2.0611 -2.8849 0.4446
C 0.6968 -0.9430 -0.5380
H 1.4440 -0.3187 -1.0370
C 0.2285 -1.9768 -1.5775
H -3.1658 4.9991 0.4530
H 1.0832 -2.6032 -1.8271
H 1.3885 1.6741 0.0838
H -1.0637 -3.6888 -1.8286
H -1.8808 -2.2901 -1.1636
C 2.4313 -0.5976 1.2961
S -1.0170 0.9904 -1.5300
H -0.9722 4.0911 -0.9545
H 0.6021 -1.7178 1.4858
H 1.3752 -3.6506 0.0914
O -0.2734 0.7898 0.9804
O 0.1128 1.7048 -2.0551
H 2.7791 1.3148 2.2046
H 2.8496 -2.7664 -0.3011
C -1.8123 3.5304 -0.5868
C 1.3708 -1.5507 0.7241
C -0.4713 -0.0416 -0.1208
H -0.0408 -1.4577 -2.4965

Rotational constants (GHz): 0.663, 0.293, 0.242

CC[C@H]1[C@H](/C=N/O)[C@H]1[C@H](C)c1ccccc1, C14H19NO

35
C14H19NO
C 1.2636 0.7780 -1.1371
H 2.7453 0.2380 0.3250
H -2.4171 -5.2128 2.4267
H 4.0331 2.3173 0.0911
C -0.8658 -0.1168 1.2279
C -2.9989 1.1769 1.4305
C 2.7376 3.1498 -1.4051
C 0.8653 1.7696 -2.0313
C -1.6866 1.0186 0.6737
H -1.1065 1.9425 0.7282
C 1.2029 -1.6715 -1.6823
H 1.2663 3.7047 -2.8661
H -2.8136 1.3791 2.4857
H -1.8917 0.8461 -0.3840
H -0.4724 -0.3551 -1.5411
H -0.0285 1.6193 -2.6242
C 2.4156 0.9923 -0.3779
C 0.1659 -0.8461 0.4267
N -1.9418 -3.6120 1.5961
C 3.1460 2.1673 -0.5083
H 2.1636 -1.8464 -1.1961
C 1.5942 2.9472 -2.1680
H 1.3928 -1.4599 -2.7337
H -0.6385 -0.0208 2.2843
O -1.7702 -4.5385 2.6425
H 0.6119 -2.5843 -1.6083
H -0.4613 -2.5969 2.5901
H 1.0236 -1.1969 0.9907
C -1.1382 -1.5350 0.7682
H -1.8463 -1.6469 -0.0435
C -1.1441 -2.6289 1.7420
H 3.3045 4.0644 -1.5052
H -3.5914 1.9984 1.0307
C 0.4730 -0.5052 -1.0148
H -3.5926 0.2649 1.3671

Rotational constants (GHz): 0.946, 0.258, 0.227